Conformers of COC(=O)c1cncc(O)c1 (computed, gas phase, atoms numbered as in the SMILES, hydrogens last, ±0.1 kcal/mol):

conformer,shape,energy above the lowest (kcal/mol)
1,C1-O2-C3-O4 0°; O2-C3-C5-C6 0°; C8-C9-O10-H17 180°,0.00
2,C1-O2-C3-O4 0°; O2-C3-C5-C6 0°; C8-C9-O10-H17 0°,0.15
3,C1-O2-C3-O4 0°; O2-C3-C5-C6 180°; C8-C9-O10-H17 0°,0.36
4,C1-O2-C3-O4 0°; O2-C3-C5-C6 -179°; C8-C9-O10-H17 -180°,0.63